# Computed conformers (isolated molecules, atoms numbered as in the SMILES, hydrogens last, ±0.004 eV)

## NC(=O)[C@H](c1ccccc1)C1CC1

conformer,shape,ΔE (eV)
1,H14-N1-C2-O3 -12°; N1-C2-C4-C5 -87°; C2-C4-C5-C6 126°; C2-C4-C11-C12 -157°,0.000
2,H14-N1-C2-O3 9°; N1-C2-C4-C5 42°; C2-C4-C5-C6 -110°; C2-C4-C11-C12 -81°,0.006
3,H14-N1-C2-O3 170°; N1-C2-C4-C5 25°; C2-C4-C5-C6 -91°; C2-C4-C11-C12 -41°,0.006
4,H14-N1-C2-O3 -164°; N1-C2-C4-C5 -58°; C2-C4-C5-C6 -43°; C2-C4-C11-C12 95°,0.031

## C#C[C@H]1O[C@H]([C@H](S)C[C@@H](F)c2cnnnc2C(=O)OC)CCCS1

conformer,shape,ΔE (eV)
1,O4-C5-C6-S7 176°; C5-C6-S7-H29 -71°; C5-C6-C8-C9 -78°; C6-C8-C9-F10 -172°; C8-C9-C11-C12 -72°,0.000
2,O4-C5-C6-S7 -64°; C5-C6-S7-H29 55°; C5-C6-C8-C9 -53°; C6-C8-C9-F10 -168°; C8-C9-C11-C12 -56°,0.013
3,O4-C5-C6-S7 -67°; C5-C6-S7-H29 -87°; C5-C6-C8-C9 -175°; C6-C8-C9-F10 63°; C8-C9-C11-C12 -94°,0.045
4,O4-C5-C6-S7 171°; C5-C6-S7-H29 -56°; C5-C6-C8-C9 67°; C6-C8-C9-F10 165°; C8-C9-C11-C12 -57°,0.049
5,O4-C5-C6-S7 -179°; C5-C6-S7-H29 -79°; C5-C6-C8-C9 -178°; C6-C8-C9-F10 63°; C8-C9-C11-C12 -92°,0.052

## C#C[C@H]1O[C@H]([C@@H](S)C[C@H](F)c2cnnnc2C(=O)OC)CCCS1

conformer,shape,ΔE (eV)
1,O4-C5-C6-S7 -48°; C5-C6-S7-H29 -149°; C5-C6-C8-C9 -178°; C6-C8-C9-F10 -55°; C8-C9-C11-C12 113°,0.000
2,O4-C5-C6-S7 167°; C5-C6-S7-H29 -62°; C5-C6-C8-C9 58°; C6-C8-C9-F10 176°; C8-C9-C11-C12 43°,0.074
3,O4-C5-C6-S7 -67°; C5-C6-S7-H29 49°; C5-C6-C8-C9 170°; C6-C8-C9-F10 -61°; C8-C9-C11-C12 112°,0.120
4,O4-C5-C6-S7 -60°; C5-C6-S7-H29 58°; C5-C6-C8-C9 89°; C6-C8-C9-F10 71°; C8-C9-C11-C12 100°,0.146
5,O4-C5-C6-S7 38°; C5-C6-S7-H29 52°; C5-C6-C8-C9 161°; C6-C8-C9-F10 -62°; C8-C9-C11-C12 -97°,0.170

## NC(=O)[C@H]1CCN(C(=O)O)C(=O)C1

conformer,shape,ΔE (eV)
1,H14-N1-C2-O3 -173°; N1-C2-C4-C5 83°; C6-N7-C8-O9 -4°; N7-C8-O10-H21 -3°; hydrogen bond O10-H···O12 1.59 Å,0.000
2,H14-N1-C2-O3 -177°; N1-C2-C4-C5 106°; C6-N7-C8-O9 0°; N7-C8-O10-H21 2°; hydrogen bond O10-H···O12 1.59 Å,0.000
3,H14-N1-C2-O3 0°; N1-C2-C4-C5 98°; C6-N7-C8-O9 2°; N7-C8-O10-H21 1°; hydrogen bond O10-H···O12 1.62 Å,0.024
4,H14-N1-C2-O3 180°; N1-C2-C4-C5 137°; C6-N7-C8-O9 -2°; N7-C8-O10-H21 -1°; hydrogen bond O10-H···O12 1.63 Å,0.090

## C#CC(=N)Cc1ccc(N)cc1

conformer,shape,ΔE (eV)
1,C2-C3-C5-C6 -65°; C3-C5-C6-C7 -75°; C8-C9-N10-H19 -156°,0.000
2,C2-C3-C5-C6 180°; C3-C5-C6-C7 -85°; C8-C9-N10-H19 27°,0.014
3,C2-C3-C5-C6 -180°; C3-C5-C6-C7 -89°; C8-C9-N10-H19 -27°,0.016
4,C2-C3-C5-C6 64°; C3-C5-C6-C7 72°; C8-C9-N10-H19 -27°,0.088
5,C2-C3-C5-C6 62°; C3-C5-C6-C7 59°; C8-C9-N10-H19 -27°,0.090

## CC(C)(C)c1cccc([C@H]2CO2)c1

conformer,shape,ΔE (eV)
1,C1-C2-C5-C6 -1°; C8-C9-C10-C11 130°,0.000
2,C1-C2-C5-C6 -122°; C8-C9-C10-C11 -47°,0.008
3,C1-C2-C5-C6 -60°; C8-C9-C10-C11 58°,0.100